**Calculated acidities (isolated molecules, 298.15 K, ±0.6 kcal/mol)**

**C#Cc1cc(CC)cc(C(N)=O)c1**

| ion formed | atom | deprotonation enthalpy (kcal/mol) |
| --- | --- | --- |
| C#Cc1cc(CC)cc(C([NH-])=O)c1 | N | 351.3 |
| [C-]#Cc1cc(CC)cc(C(N)=O)c1 | C | 366.1 |

**CN(C)c1ccc(C(=O)O)s1**

| ion formed | atom | deprotonation enthalpy (kcal/mol) |
| --- | --- | --- |
| CN(C)c1ccc(C(=O)[O-])s1 | O | 341.1 |

**NS(=O)(=O)c1sc(NO)nc1CC(=O)c1coc(NO)n1**

| ion formed | atom | deprotonation enthalpy (kcal/mol) |
| --- | --- | --- |
| NS(=O)(=O)c1sc([N-]O)nc1CC(=O)c1coc(NO)n1 | N | 328.3 |
| NS(=O)(=O)c1sc(NO)nc1[CH-]C(=O)c1coc(NO)n1 | C | 332.8 |
| NS(=O)(=O)c1sc(N[O-])nc1CC(=O)c1coc(NO)n1 | O | 335.0 |
| [NH-]S(=O)(=O)c1sc(NO)nc1CC(=O)c1coc(NO)n1 | N | 335.7 |
| NS(=O)(=O)c1sc(NO)nc1CC(=O)c1coc([N-]O)n1 | N | 336.8 |
| NS(=O)(=O)c1sc(NO)nc1CC(=O)c1coc(N[O-])n1 | O | 345.5 |

**COCN1C(=O)CC(=O)NC1=O**

| ion formed | atom | deprotonation enthalpy (kcal/mol) |
| --- | --- | --- |
| COCn1c(=O)[cH-]c(=O)[nH]c1=O | C | 323.7 |
| COCN1C(=O)CC(=O)[N-]C1=O | N | 333.0 |

**CC(=O)OC=C(c1ccco1)C1CC1**

| ion formed | atom | deprotonation enthalpy (kcal/mol) |
| --- | --- | --- |
| [CH2-]C(=O)OC=C(c1ccco1)C1CC1 | C | 357.0 |

**C#Cc1cncc(C#C)c1**

| ion formed | atom | deprotonation enthalpy (kcal/mol) |
| --- | --- | --- |
| [C-]#Cc1cncc(C#C)c1 | C | 363.6 |